# Reaction thermochemistry, computed (isolated molecules, 298.15 K, ±3 kJ/mol)

{"reaction": "CON1CCOC(N)C1 + ClCl ⇌ CON1CCOC(N)C1Cl + Cl", "type": "chlorination of a saturated carbon", "heat_of_reaction_kj_per_mol": -133}
{"reaction": "CON1CCOC(N)C1 + ClCl ⇌ CON1CC(N)OC(Cl)C1 + Cl", "type": "chlorination of a saturated carbon", "heat_of_reaction_kj_per_mol": -128}
{"reaction": "Cc1ccc(CC=N)cc1 + ClCl ⇌ Cc1ccc(CC=N)cc1Cl + Cl", "type": "chlorination of the aromatic ring", "heat_of_reaction_kj_per_mol": -126}
{"reaction": "Cc1ccc(CC=N)cc1 + ClCl ⇌ N=CCc1ccc(CCl)cc1 + Cl", "type": "chlorination of a saturated carbon", "heat_of_reaction_kj_per_mol": -113}
{"reaction": "Cc1ccc(CC=N)cc1 + C ⇌ C=N + CCc1ccc(C)cc1", "type": "exchange of groups with methane", "heat_of_reaction_kj_per_mol": 36}
{"reaction": "Cc1ccc(CC=N)cc1 + [H][H] ⇌ Cc1ccc(CCN)cc1", "type": "hydrogenation of the C=N bond", "heat_of_reaction_kj_per_mol": -96}
{"reaction": "CN(C)CC=NCC1CC1 + [H][H] ⇌ CN(C)CCNCC1CC1", "type": "hydrogenation of the C=N bond", "heat_of_reaction_kj_per_mol": -80}
{"reaction": "CN(C)CC=NCC1CC1 + C ⇌ CC=NCC1CC1 + CN(C)C", "type": "exchange of groups with methane", "heat_of_reaction_kj_per_mol": 14}
{"reaction": "CN(C)CC=NCC1CC1 + [H][H] ⇌ CC(C)CN=CCN(C)C", "type": "opening of the three-membered ring with hydrogen", "heat_of_reaction_kj_per_mol": -161}
{"reaction": "CN(C)CC=NCC1CC1 + ClCl ⇌ CN(C)CC=NCC1CC1Cl + Cl", "type": "chlorination of a saturated carbon", "heat_of_reaction_kj_per_mol": -117}
{"reaction": "CCc1cnccc1N + ClCl ⇌ CC(Cl)c1cnccc1N + Cl", "type": "chlorination of a saturated carbon", "heat_of_reaction_kj_per_mol": -129}
{"reaction": "CCc1cnccc1N + C ⇌ CC + Cc1cnccc1N", "type": "exchange of groups with methane", "heat_of_reaction_kj_per_mol": 8}
{"reaction": "CCc1cnccc1N + ClCl ⇌ Nc1ccncc1CCCl + Cl", "type": "chlorination of a saturated carbon", "heat_of_reaction_kj_per_mol": -122}
{"reaction": "CCc1cnccc1N + ClCl ⇌ CCc1cnc(Cl)cc1N + Cl", "type": "chlorination of the aromatic ring", "heat_of_reaction_kj_per_mol": -131}
{"reaction": "Cc1ccc(CC(=N)c2ccc(C#N)cc2)cc1 + O[N+](=O)[O-] ⇌ Cc1ccc(CC(=N)c2ccc(C#N)c([N+](=O)[O-])c2)cc1 + O", "type": "nitration of the aromatic ring with nitric acid", "heat_of_reaction_kj_per_mol": -100}
{"reaction": "Cc1ccc(CC(=N)c2ccc(C#N)cc2)cc1 + O[N+](=O)[O-] ⇌ Cc1ccc(CC(=N)c2ccc(C#N)cc2[N+](=O)[O-])cc1 + O", "type": "nitration of the aromatic ring with nitric acid", "heat_of_reaction_kj_per_mol": -96}
{"reaction": "Cc1ccc(CC(=N)c2ccc(C#N)cc2)cc1 + ClCl ⇌ Cc1ccc(CC(=N)c2ccc(C#N)cc2)cc1Cl + Cl", "type": "chlorination of the aromatic ring", "heat_of_reaction_kj_per_mol": -125}
{"reaction": "Cc1ccc(CC(=N)c2ccc(C#N)cc2)cc1 + [H][H] ⇌ Cc1ccc(CC(N)c2ccc(C#N)cc2)cc1", "type": "hydrogenation of the C=N bond", "heat_of_reaction_kj_per_mol": -86}
{"reaction": "Cc1cc(OC(F)(F)F)c(S)o1 + ClCl ⇌ Cc1oc(S)c(OC(F)(F)F)c1Cl + Cl", "type": "chlorination of the aromatic ring", "heat_of_reaction_kj_per_mol": -105}
{"reaction": "Cc1cc(OC(F)(F)F)c(S)o1 + ClCl ⇌ FC(F)(F)Oc1cc(CCl)oc1S + Cl", "type": "chlorination of a saturated carbon", "heat_of_reaction_kj_per_mol": -103}
{"reaction": "Cc1cc(OC(F)(F)F)c(S)o1 + O[N+](=O)[O-] ⇌ Cc1oc(S)c(OC(F)(F)F)c1[N+](=O)[O-] + O", "type": "nitration of the aromatic ring with nitric acid", "heat_of_reaction_kj_per_mol": -96}
{"reaction": "COC(=O)C1CCOCC1 + O ⇌ CO + O=C(O)C1CCOCC1", "type": "hydrolysis of the C(=O)-O bond", "heat_of_reaction_kj_per_mol": 21}
{"reaction": "COC(=O)C1CCOCC1 + ClCl ⇌ COC(=O)C1CCOC(Cl)C1 + Cl", "type": "chlorination of a saturated carbon", "heat_of_reaction_kj_per_mol": -144}
{"reaction": "COC(=O)C1CCOCC1 + C ⇌ CC1CCOCC1 + COC=O", "type": "exchange of groups with methane", "heat_of_reaction_kj_per_mol": 44}
{"reaction": "COC(=O)C1CCOCC1 + ClCl ⇌ COC(=O)C1(Cl)CCOCC1 + Cl", "type": "chlorination of a saturated carbon", "heat_of_reaction_kj_per_mol": -121}
{"reaction": "NC(=O)COC(=O)C(O)O + C ⇌ CC(=O)OCC(N)=O + OCO", "type": "exchange of groups with methane", "heat_of_reaction_kj_per_mol": 16}
{"reaction": "NC(=O)COC(=O)C(O)O + O ⇌ N + O=C(O)COC(=O)C(O)O", "type": "hydrolysis of the C(=O)-N bond", "heat_of_reaction_kj_per_mol": 17}
{"reaction": "NC(=O)COC(=O)C(O)O + C ⇌ CC(O)O + NC(=O)COC=O", "type": "exchange of groups with methane", "heat_of_reaction_kj_per_mol": 23}
{"reaction": "NC(=O)COC(=O)C(O)O ⇌ NC(=O)COC(=O)C(=O)O + [H][H]", "type": "loss of hydrogen from the alcohol", "heat_of_reaction_kj_per_mol": 36}
{"reaction": "CC(C)(C)C1CCCC1S + C ⇌ CC + CC(C)C1CCCC1S", "type": "exchange of groups with methane", "heat_of_reaction_kj_per_mol": 17}
{"reaction": "CC(C)(C)C1CCCC1S + ClCl ⇌ CC(C)(CCl)C1CCCC1S + Cl", "type": "chlorination of a saturated carbon", "heat_of_reaction_kj_per_mol": -120}
{"reaction": "CC(C)(C)C1CCCC1S + ClCl ⇌ CC(C)(C)C1CCCC1(S)Cl + Cl", "type": "chlorination of a saturated carbon", "heat_of_reaction_kj_per_mol": -108}
{"reaction": "CC#CC=CC=NC(C)=O + Br ⇌ CC#CC(Br)CC=NC(C)=O", "type": "addition of hydrogen bromide to the C=C bond", "heat_of_reaction_kj_per_mol": -34}
{"reaction": "CC#CC=CC=NC(C)=O + O ⇌ CC#CCC(O)C=NC(C)=O", "type": "addition of water to the C=C bond", "heat_of_reaction_kj_per_mol": -25}
{"reaction": "CC#CC=CC=NC(C)=O + BrBr ⇌ CC#CC(Br)C(Br)C=NC(C)=O", "type": "addition of bromine to the C=C bond", "heat_of_reaction_kj_per_mol": -73}
{"reaction": "CC#CC=CC=NC(C)=O + ClCl ⇌ CC(=O)N=CC=CC#CCCl + Cl", "type": "chlorination of a saturated carbon", "heat_of_reaction_kj_per_mol": -97}
{"reaction": "COP(=O)(OC)c1ccc(C=O)cc1 + CN ⇌ CN=Cc1ccc(P(=O)(OC)OC)cc1 + O", "type": "imine formation with methylamine", "heat_of_reaction_kj_per_mol": -25}
{"reaction": "COP(=O)(OC)c1ccc(C=O)cc1 + OO ⇌ COP(=O)(OC)c1ccc(C(=O)O)cc1 + O", "type": "oxidation of the C(=O)-H group with hydrogen peroxide", "heat_of_reaction_kj_per_mol": -365}
{"reaction": "COP(=O)(OC)c1ccc(C=O)cc1 + CO ⇌ COC(O)c1ccc(P(=O)(OC)OC)cc1", "type": "addition of methanol to the carbonyl group", "heat_of_reaction_kj_per_mol": -37}
{"reaction": "COP(=O)(OC)c1ccc(C=O)cc1 + [H][H] ⇌ COP(=O)(OC)c1ccc(CO)cc1", "type": "hydrogenation of the C=O bond", "heat_of_reaction_kj_per_mol": -61}